Isomers, computed (gas phase, 298.15 K):

**C6H11F2NSi (±0.2 kcal/mol)**

isomer                        relative enthalpy (kcal/mol)
C=C[C@@H]([SiH3])N/C=C/C(F)F  0.0
C=C[C@@H]([SiH3])N/C=C\C(F)F  1.6

**C9H9N3O4 (±0.7 kcal/mol)**

isomer                                    relative enthalpy (kcal/mol)
COC(=O)NC(=O)c1cccc(/C=N/O)n1             0.0
CC(=O)Nc1cc(C(N)=O)ccc1[N+](=O)[O-]       15.6
NC(=O)c1cccc(NC(=O)C[N+](=O)[O-])c1       19.5
CC(=O)Oc1cc(C2CC2)nc([N+](=O)[O-])n1      58.4
NCc1ccc([N+](=O)[O-])c(C(=O)CC=O)n1       62.1
C=Cc1cc(O[C@@H](C)[N+](=O)[O-])c(C=O)nn1  92.8